**Calculated conformers of O=C(O[C@H]1CCc2nsnc21)c1ccccc1 (isolated molecules, atoms numbered as in the SMILES, hydrogens last, machine-learned potential, ±0.1 kcal/mol)**

conformer: shape | ΔE (kcal/mol)
1: O1-C2-O3-C4 -1°; C2-O3-C4-C5 80°; O1-C2-C12-C13 -2° | 0.00
2: O1-C2-O3-C4 -1°; C2-O3-C4-C5 78°; O1-C2-C12-C13 177° | 0.35
3: O1-C2-O3-C4 3°; C2-O3-C4-C5 -60°; O1-C2-C12-C13 -175° | 0.86